Conformers, computed (gas phase, atoms numbered as in the SMILES, hydrogens last, from a machine-learned potential, ±0.4 kJ/mol)

O=C1C[C@@H](c2ccc(C(F)(F)F)cc2)C(=O)O1

conformer,shape,relative energy (kJ/mol)
1,C3-C4-C5-C6 -101°; C7-C8-C9-F10 -28°,0.0
2,C3-C4-C5-C6 54°; C7-C8-C9-F10 89°,0.5

O=C1C[C@@H](c2ccco2)C(=O)O1

conformer,shape,relative energy (kJ/mol)
1,C3-C4-C5-C6 -130°,0.0
2,C3-C4-C5-C6 122°,1.0
3,C3-C4-C5-C6 127°,1.6

O=C1C[C@@H](c2cccs2)C(=O)O1

conformer,shape,relative energy (kJ/mol)
1,C3-C4-C5-C6 114°,0.0
2,C3-C4-C5-C6 -143°,1.1

C1=C[C@@H]2C=C(C3CCC3)[C@H](C1)C2

conformer,shape,relative energy (kJ/mol)
1,C4-C5-C6-C7 10°,0.0
2,C4-C5-C6-C7 117°,1.1
3,C4-C5-C6-C7 53°,7.1

COC(=O)C1=C[C@@H]2C=CC[C@H]1C2

conformer,shape,relative energy (kJ/mol)
1,C1-O2-C3-O4 0°; O2-C3-C5-C6 -10°,0.0
2,C1-O2-C3-O4 0°; O2-C3-C5-C6 173°,2.1